Calculated positions (pm), relaxed molecules. Atoms in the order of the SMILES, hydrogens last

# FCCCC(Br)Br

atom	x (pm)	y (pm)	z (pm)
F1	-17.5	204.6	-155.5
C2	-106.6	100.2	-133.5
C3	-34.1	-17.5	-73.3
C4	27.0	17.6	61.7
C5	106.8	-96.0	121.5
Br6	197.7	-38.0	282.2
Br7	-4.8	-249.9	160.5
H8	-184.3	137.5	-66.6
H9	-151.1	74.6	-229.5
H10	-105.3	-99.5	-62.6
H11	43.7	-50.5	-142.5
H12	-50.6	47.4	132.4
H13	94.9	102.1	50.1
H14	184.2	-132.4	55.0

# C=CC/C(=C\CC)C1CC1

atom	x (pm)	y (pm)	z (pm)
C1	-156.3	183.9	-104.9
C2	-216.0	105.8	-15.1
C3	-152.0	-9.9	57.1
C4	-16.4	-48.5	4.1
C5	99.1	-4.3	55.4
C6	116.9	89.4	171.0
C7	179.1	221.7	126.4
C8	-21.0	-138.4	-114.5
C9	-35.7	-287.1	-93.7
C10	91.6	-230.1	-150.4
H11	-209.5	265.4	-151.7
H12	-53.2	168.0	-133.5
H13	-319.5	125.3	10.9
H14	-218.4	-96.4	48.9
H15	-147.5	14.0	163.5
H16	190.9	-35.6	6.8
H17	182.2	42.7	245.0
H18	22.0	108.9	220.4
H19	274.6	205.0	76.7
H20	196.5	287.5	211.5
H21	113.3	273.1	56.4
H22	-78.1	-98.8	-197.7
H23	-101.3	-342.0	-159.6
H24	-32.2	-322.5	8.2
H25	178.5	-231.2	-86.4
H26	112.3	-246.1	-255.1